## Reaction enthalpies from bond strengths, calculated (gas phase, 298.15 K, bond dissociation enthalpies in kJ/mol, from a machine-learned potential, ±2 kJ/mol)

CSc1ccc2cccc(O)c2c1 + F → Oc1cccc2ccc(F)cc12 + CS: ΔH 45.9 kJ/mol
  broken: C-S in CSc1ccc2cccc(O)c2c1 365.6, F-H in F 570.3
  formed: C-F in Oc1cccc2ccc(F)cc12 529.7, S-H in CS 360.3

CC(C)(N)CC#N + [H][H] → CC#N + CC(C)N: ΔH -25.7 kJ/mol
  broken: C-C in CC(C)(N)CC#N 323.1, H-H in [H][H] 435.4
  formed: C-H in CC#N 403.1, C-H in CC(C)N 381.1